Geometry (calculated, isolated molecules, Å, at the energy minimum)

30
C10H12N2O5S
C 0.80 -0.51 -3.13
C -2.01 2.37 1.08
C -0.25 0.35 -2.85
N 1.30 -1.35 -2.22
H -2.06 0.23 0.75
H -0.65 1.04 -3.58
N -0.28 -0.54 -0.65
C 0.20 1.15 2.30
C 0.73 -1.31 -1.02
O -2.36 1.98 -1.96
H 1.92 -4.52 1.10
H 1.26 -0.54 -4.11
C 2.70 -3.94 0.61
H 1.26 1.29 2.50
C -0.77 0.30 -1.57
C -2.40 1.14 0.27
O 2.14 -3.10 -0.40
S -0.26 2.56 1.34
O 0.37 2.45 0.05
H -2.49 2.38 2.06
C -1.89 1.21 -1.15
H -0.35 1.16 3.23
O 0.99 -2.06 1.23
C 1.29 -2.19 0.07
H 3.23 -3.35 1.35
H -3.49 1.11 0.20
H -2.29 3.29 0.55
H 3.39 -4.60 0.08
H 0.05 0.24 1.73
O -0.08 3.73 2.14
SMILES: COC(=O)c1nccc(C(=O)CCS(C)(=O)=O)n1

18
C7H6ClNO3
C 1.03 -0.35 1.07
H -3.34 -1.39 -1.12
C -1.20 -0.35 -0.02
C 1.94 1.19 -1.00
C 2.37 0.06 1.05
H -3.67 0.14 -1.98
H -3.77 0.06 -0.19
Cl 3.41 -0.42 2.33
H -0.36 -1.28 1.91
H 2.27 1.81 -1.83
O 0.59 -1.10 2.08
C 2.83 0.83 0.01
H 3.86 1.15 -0.02
O -1.70 -1.03 0.86
C 0.22 0.07 -0.00
O -1.88 0.09 -1.06
C -3.26 -0.31 -1.08
N 0.67 0.83 -1.01
SMILES: COC(=O)c1nccc(Cl)c1O

42
C15H20N2O4S
H -1.97 2.44 0.52
C 0.01 1.99 -2.28
C -0.81 0.26 -0.63
H 0.31 2.00 -0.15
C -0.68 -3.39 2.80
O 2.91 -1.11 -2.28
H 3.07 -1.92 -1.80
H 1.93 -1.19 -3.94
C -0.88 -1.07 1.39
H -1.70 3.54 -0.84
H 0.34 3.03 -2.35
H -0.14 -1.74 -1.11
H -0.82 1.87 -2.98
O 1.30 0.03 3.85
O -0.93 0.16 0.81
C -1.77 2.49 -0.55
C -0.48 1.74 -0.86
C -1.72 -3.25 1.89
C 0.13 -1.31 2.32
H -3.02 2.19 -2.32
H 1.09 -0.63 -0.48
C 0.23 -0.71 -1.15
C 2.34 0.97 4.14
C 1.14 1.06 -2.67
C 1.19 -0.29 2.55
S -2.43 0.03 -1.45
C -2.90 1.79 -1.31
H -3.85 1.87 -0.79
H 2.00 1.20 -2.02
H -2.65 -1.89 0.49
O 1.88 0.19 1.68
N 0.23 -2.44 3.03
H 1.47 1.26 -3.69
C -1.84 -2.06 1.18
C 0.69 -0.39 -2.57
H -2.44 -4.04 1.76
H 2.28 1.13 5.21
H 3.31 0.55 3.87
H 2.18 1.89 3.59
H -0.15 -0.55 -3.26
H -0.56 -4.30 3.37
N 1.68 -1.38 -2.98
SMILES: COC(=O)c1ncccc1O[C@]12C[C@H](NO)CC[C@H]1CCS2

42
C15H20N2O4S
C 0.32 -2.31 -3.06
H -1.46 -1.68 -2.04
O 0.23 1.63 -2.48
S -2.60 -1.63 0.29
H -2.24 3.06 0.95
N 2.41 -1.78 -2.04
C -1.95 0.88 -0.86
H -0.90 2.10 2.75
H 5.24 -1.35 1.54
H -0.47 -1.04 2.52
C -2.48 -1.76 2.11
N 0.18 2.23 -1.17
H 0.66 2.31 -3.00
C 1.75 -1.17 -1.07
O -0.16 -0.48 0.09
H -2.15 -2.77 2.37
H 0.75 1.61 -0.60
H -1.71 -0.38 3.60
H -1.79 0.49 -1.87
C -1.55 -0.14 0.20
O 3.60 -1.25 0.37
C 2.58 -0.49 -0.03
H 4.92 0.27 0.87
C -1.50 -0.68 2.57
H -1.73 2.93 -1.35
H 3.93 -0.33 2.21
C 4.48 -0.62 1.31
H -0.22 -2.78 -3.87
C -1.22 2.74 0.72
C -1.69 0.47 1.60
C 0.35 -1.10 -1.00
C -1.20 2.22 -0.72
C -0.79 1.69 1.75
H 0.25 1.41 1.62
O 2.38 0.63 0.38
H -3.47 -1.60 2.53
H -3.02 1.06 -0.75
H -2.73 0.80 1.67
H -0.58 3.62 0.77
C 1.70 -2.34 -3.03
H 2.27 -2.81 -3.82
C -0.38 -1.69 -2.03
SMILES: COC(=O)c1ncccc1O[C@]12C[C@H](NO)CC[C@@H]1CCS2